## Conformers, computed (isolated molecules, atoms numbered as in the SMILES, hydrogens last, ±0.4 kJ/mol)

### C1CCC(CCC[C@@H]2CS[C@@H]3[C@@H]2CCCC[C@H]2CCCO[C@H]23)C1

{"conformer": "1", "shape": "C3-C4-C5-C6 179°; C4-C5-C6-C7 -91°; C5-C6-C7-C8 62°; C6-C7-C8-C9 -177°", "delta_e_kj_per_mol": 0.00}
{"conformer": "2", "shape": "C3-C4-C5-C6 64°; C4-C5-C6-C7 -178°; C5-C6-C7-C8 178°; C6-C7-C8-C9 -174°", "delta_e_kj_per_mol": 1.00}
{"conformer": "3", "shape": "C3-C4-C5-C6 61°; C4-C5-C6-C7 63°; C5-C6-C7-C8 177°; C6-C7-C8-C9 -65°", "delta_e_kj_per_mol": 4.20}
{"conformer": "4", "shape": "C3-C4-C5-C6 178°; C4-C5-C6-C7 -178°; C5-C6-C7-C8 -82°; C6-C7-C8-C9 -166°", "delta_e_kj_per_mol": 8.42}
{"conformer": "5", "shape": "C3-C4-C5-C6 177°; C4-C5-C6-C7 179°; C5-C6-C7-C8 -84°; C6-C7-C8-C9 -165°", "delta_e_kj_per_mol": 8.42}

### C1CCC(CCC[C@@H]2CS[C@@H]3[C@H]2CCCC[C@H]2CCCO[C@@H]23)C1

{"conformer": "1", "shape": "C3-C4-C5-C6 -180°; C4-C5-C6-C7 -177°; C5-C6-C7-C8 -62°; C6-C7-C8-C9 -59°; C16 on C17 equatorial; C11 on C22 equatorial", "delta_e_kj_per_mol": 0.00}
{"conformer": "2", "shape": "C3-C4-C5-C6 174°; C4-C5-C6-C7 59°; C5-C6-C7-C8 -180°; C6-C7-C8-C9 -65°; C16 on C17 equatorial; C11 on C22 equatorial", "delta_e_kj_per_mol": 0.44}
{"conformer": "3", "shape": "C3-C4-C5-C6 -172°; C4-C5-C6-C7 -58°; C5-C6-C7-C8 178°; C6-C7-C8-C9 -76°", "delta_e_kj_per_mol": 7.58}
{"conformer": "4", "shape": "C3-C4-C5-C6 65°; C4-C5-C6-C7 -178°; C5-C6-C7-C8 -178°; C6-C7-C8-C9 -77°", "delta_e_kj_per_mol": 8.05}
{"conformer": "5", "shape": "C3-C4-C5-C6 -176°; C4-C5-C6-C7 -65°; C5-C6-C7-C8 172°; C6-C7-C8-C9 172°", "delta_e_kj_per_mol": 10.53}

### C1CCC(CCC[C@@H]2CS[C@H]3[C@@H]2CCCC[C@@H]2CCCO[C@H]23)C1

{"conformer": "1", "shape": "C3-C4-C5-C6 179°; C4-C5-C6-C7 -178°; C5-C6-C7-C8 -67°; C6-C7-C8-C9 -61°; C16 on C17 equatorial; C11 on C22 equatorial", "delta_e_kj_per_mol": 0.00}
{"conformer": "2", "shape": "C3-C4-C5-C6 44°; C4-C5-C6-C7 59°; C5-C6-C7-C8 175°; C6-C7-C8-C9 -65°; C16 on C17 equatorial; C11 on C22 equatorial", "delta_e_kj_per_mol": 6.06}
{"conformer": "3", "shape": "C3-C4-C5-C6 -174°; C4-C5-C6-C7 177°; C5-C6-C7-C8 -174°; C6-C7-C8-C9 -64°; C16 on C17 equatorial; C11 on C22 equatorial", "delta_e_kj_per_mol": 11.80}
{"conformer": "4", "shape": "C3-C4-C5-C6 -57°; C4-C5-C6-C7 -63°; C5-C6-C7-C8 173°; C6-C7-C8-C9 172°; C16 on C17 equatorial; C11 on C22 equatorial", "delta_e_kj_per_mol": 13.84}
{"conformer": "5", "shape": "C3-C4-C5-C6 179°; C4-C5-C6-C7 56°; C5-C6-C7-C8 54°; C6-C7-C8-C9 -174°; C16 on C17 equatorial; C11 on C22 equatorial", "delta_e_kj_per_mol": 15.31}

### CONC(=O)NCCl

{"conformer": "1", "shape": "C1-O2-N3-C4 123°; O2-N3-C4-O5 161°; N3-C4-N6-C7 174°; C4-N6-C7-Cl8 -85°", "delta_e_kj_per_mol": 0.00}
{"conformer": "2", "shape": "C1-O2-N3-C4 -126°; O2-N3-C4-O5 -163°; N3-C4-N6-C7 165°; C4-N6-C7-Cl8 -92°", "delta_e_kj_per_mol": 1.11}
{"conformer": "3", "shape": "C1-O2-N3-C4 -92°; O2-N3-C4-O5 14°; N3-C4-N6-C7 6°; C4-N6-C7-Cl8 71°", "delta_e_kj_per_mol": 17.60}
{"conformer": "4", "shape": "C1-O2-N3-C4 -137°; O2-N3-C4-O5 -147°; N3-C4-N6-C7 23°; C4-N6-C7-Cl8 65°", "delta_e_kj_per_mol": 20.93}

15
CONC(=O)NCCl conformer 1, 0.00 kJ/mol
C -1.118 -2.162 -0.733
O -1.354 -0.792 -0.415
N -0.911 -0.557 0.901
C 0.040 0.463 1.022
O 0.242 0.990 2.092
N 0.752 0.711 -0.122
C 1.641 1.811 -0.147
Cl 0.826 3.366 -0.576
H -1.677 -2.812 -0.063
H -1.469 -2.289 -1.753
H -0.056 -2.392 -0.665
H -1.706 -0.374 1.499
H 0.317 0.418 -0.981
H 2.408 1.666 -0.898
H 2.066 1.952 0.838

15
CONC(=O)NCCl conformer 2, 1.11 kJ/mol
C 2.198 1.093 0.511
O 0.926 0.846 1.106
N 0.692 -0.542 1.092
C -0.510 -0.932 0.493
O -0.958 -2.040 0.687
N -1.074 0.008 -0.319
C -2.104 -0.354 -1.215
Cl -1.478 -0.812 -2.850
H 2.991 0.624 1.092
H 2.223 0.716 -0.510
H 2.320 2.172 0.521
H 0.767 -0.914 2.030
H -0.592 0.883 -0.423
H -2.621 -1.224 -0.831
H -2.780 0.475 -1.384

15
CONC(=O)NCCl conformer 3, 17.60 kJ/mol
C 0.833 -0.029 -2.522
O -0.381 0.282 -1.850
N -0.129 0.372 -0.477
C -0.331 -0.839 0.192
O -0.439 -1.911 -0.349
N -0.290 -0.707 1.570
C -0.184 0.512 2.262
Cl -1.694 1.544 2.203
H 1.578 0.747 -2.344
H 1.210 -0.998 -2.200
H 0.573 -0.067 -3.575
H -0.688 1.137 -0.120
H -0.646 -1.512 2.055
H -0.005 0.331 3.314
H 0.593 1.138 1.840

15
CONC(=O)NCCl conformer 4, 20.93 kJ/mol
C -1.313 1.032 1.297
O 0.056 0.644 1.210
N 0.592 1.172 0.021
C 1.413 0.331 -0.725
O 2.335 0.802 -1.357
N 1.128 -1.018 -0.763
C -0.126 -1.632 -0.528
Cl -1.390 -1.210 -1.763
H -1.682 0.590 2.218
H -1.401 2.117 1.349
H -1.874 0.660 0.440
H 1.103 2.021 0.229
H 1.703 -1.456 -1.465
H -0.009 -2.707 -0.591
H -0.536 -1.346 0.427

### C=CC=C=COC

{"conformer": "1", "shape": "C1-C2-C3-C4 -179°; C4-C5-O6-C7 0°", "delta_e_kj_per_mol": 0.00}
{"conformer": "2", "shape": "C1-C2-C3-C4 4°; C4-C5-O6-C7 1°", "delta_e_kj_per_mol": 9.38}
{"conformer": "3", "shape": "C1-C2-C3-C4 3°; C4-C5-O6-C7 158°", "delta_e_kj_per_mol": 25.28}
{"conformer": "4", "shape": "C1-C2-C3-C4 -2°; C4-C5-O6-C7 171°", "delta_e_kj_per_mol": 25.43}

15
C=CC=C=COC conformer 1, 0.00 kJ/mol
C -1.491 1.607 -2.245
C -1.180 1.139 -1.031
C 0.196 0.955 -0.581
C 0.523 0.479 0.603
C 0.841 0.056 1.803
O 1.037 -1.238 2.179
C 0.861 -2.178 1.133
H -2.518 1.734 -2.552
H -0.720 1.872 -2.955
H -1.960 0.878 -0.327
H 0.979 1.228 -1.282
H 0.979 0.736 2.631
H 1.023 -3.157 1.571
H 1.580 -2.001 0.332
H -0.148 -2.112 0.722

15
C=CC=C=COC conformer 2, 9.38 kJ/mol
C 1.234 -2.071 0.248
C 1.457 -1.359 -0.860
C 1.083 0.052 -1.047
C 0.542 0.816 -0.121
C 0.044 1.555 0.841
O -1.277 1.709 1.136
C -2.143 0.954 0.306
H 0.746 -1.630 1.108
H 1.538 -3.105 0.314
H 1.944 -1.831 -1.704
H 1.271 0.476 -2.028
H 0.671 2.134 1.503
H -3.151 1.155 0.652
H -2.036 1.256 -0.737
H -1.922 -0.112 0.388

15
C=CC=C=COC conformer 3, 25.28 kJ/mol
C -1.645 -2.184 0.078
C -1.689 -1.675 -1.157
C -0.901 -0.526 -1.625
C -0.002 0.114 -0.911
C 0.932 0.729 -0.231
O 0.687 1.846 0.520
C 1.654 2.050 1.535
H -1.001 -1.756 0.835
H -2.251 -3.034 0.350
H -2.350 -2.121 -1.889
H -1.088 -0.188 -2.639
H 1.965 0.395 -0.265
H 1.409 2.992 2.013
H 2.659 2.110 1.111
H 1.622 1.248 2.274

15
C=CC=C=COC conformer 4, 25.43 kJ/mol
C -0.469 2.468 -1.287
C -0.990 1.476 -2.015
C -0.887 0.046 -1.686
C -0.234 -0.442 -0.654
C 0.479 -0.875 0.354
O -0.034 -1.034 1.612
C 0.848 -1.709 2.491
H 0.077 2.266 -0.376
H -0.582 3.498 -1.592
H -1.538 1.713 -2.918
H -1.395 -0.644 -2.351
H 1.529 -1.122 0.232
H 0.368 -1.721 3.464
H 1.803 -1.184 2.566
H 1.024 -2.734 2.160

### C1COC[C@@H]2CCC[C@@H]2OC1

{"conformer": "1", "shape": "differs in other angles", "delta_e_kj_per_mol": 0.00}
{"conformer": "2", "shape": "differs in other angles", "delta_e_kj_per_mol": 1.49}
{"conformer": "3", "shape": "differs in other angles", "delta_e_kj_per_mol": 6.14}
{"conformer": "4", "shape": "differs in other angles", "delta_e_kj_per_mol": 10.23}
{"conformer": "5", "shape": "differs in other angles", "delta_e_kj_per_mol": 13.70}